Conformers, calculated (gas phase, atoms numbered as in the SMILES, hydrogens last, ±0.4 kJ/mol)

Nc1ccc(C=C=CCc2ccccc2)cc1:

conformer: shape, ΔE (kJ/mol)
- 1: H18-N1-C2-C3 -156°; C4-C5-C6-C7 -2°; C7-C8-C9-C10 109°; C8-C9-C10-C11 -75°, 0.00
- 2: H18-N1-C2-C3 156°; C4-C5-C6-C7 -177°; C7-C8-C9-C10 -108°; C8-C9-C10-C11 -104°, 0.16
- 3: H18-N1-C2-C3 156°; C4-C5-C6-C7 -1°; C7-C8-C9-C10 -118°; C8-C9-C10-C11 57°, 2.68

CCC(OC)(OC)Oc1ccccc1:

- 1: C1-C2-C3-O4 -54°; C2-C3-O4-C5 -60°; C2-C3-O6-C7 180°; C2-C3-O8-C9 -51°; C3-O8-C9-C10 -41°, 0.00
- 2: C1-C2-C3-O4 -58°; C2-C3-O4-C5 -61°; C2-C3-O6-C7 62°; C2-C3-O8-C9 180°; C3-O8-C9-C10 1°, 1.74
- 3: C1-C2-C3-O4 180°; C2-C3-O4-C5 -59°; C2-C3-O6-C7 -176°; C2-C3-O8-C9 -70°; C3-O8-C9-C10 -87°, 5.99
- 4: C1-C2-C3-O4 50°; C2-C3-O4-C5 65°; C2-C3-O6-C7 61°; C2-C3-O8-C9 -180°; C3-O8-C9-C10 -178°, 6.72

N[C@H]1C[C@]1(NCc1cc2ncncc2cn1)C(=O)O:

- 1: H20-N1-C2-C3 66°; C3-C4-N5-C6 -54°; C4-N5-C6-C7 -69°; N5-C6-C7-C8 107°; C3-C4-C17-O18 -19°; hydrogen bond N5-H···N1 2.24 Å; hydrogen bond O19-H···N5 2.01 Å, 0.00
- 2: H20-N1-C2-C3 117°; C3-C4-N5-C6 -52°; C4-N5-C6-C7 73°; N5-C6-C7-C8 -145°; C3-C4-C17-O18 -19°; hydrogen bond N5-H···N1 2.25 Å; hydrogen bond O19-H···N5 1.95 Å, 9.65
- 3: H20-N1-C2-C3 -162°; C3-C4-N5-C6 -81°; C4-N5-C6-C7 -179°; N5-C6-C7-C8 -133°; C3-C4-C17-O18 -22°, 9.69
- 4: H20-N1-C2-C3 -172°; C3-C4-N5-C6 137°; C4-N5-C6-C7 180°; N5-C6-C7-C8 -132°; C3-C4-C17-O18 -52°; hydrogen bond O19-H···N5 1.96 Å, 11.87